# Calculated enthalpies of homolysis (isolated molecules, 298.15 K, some bonds left out, ±0.5 kcal/mol)

## O=C(CC(F)F)OCc1ccco1

bond,radicals formed,enthalpy of homolysis (kcal/mol)
C-F,O=C(C[CH]F)OCc1ccco1 + [F],121.0
C-H,O=C(CC(F)F)OCc1[c]cco1 + [H],120.6
C-H,O=C(CC(F)F)OCc1c[c]co1 + [H],119.9
C-H,O=C(CC(F)F)OCc1cc[c]o1 + [H],119.7
C-C,[CH2]OC(=O)CC(F)F + [c]1ccco1,110.9
C-H,O=C(C[C](F)F)OCc1ccco1 + [H],102.9
C-O,O=[C]CC(F)F + [O]Cc1ccco1,102.2
C-H,O=C([CH]C(F)F)OCc1ccco1 + [H],98.8
C-C,O=[C]OCc1ccco1 + [CH2]C(F)F,94.0
C-C,[CH2]C(=O)OCc1ccco1 + F[CH]F,90.6
C-H,O=C(CC(F)F)O[CH]c1ccco1 + [H],86.5
C-O,[O]C(=O)CC(F)F + [CH2]c1ccco1,74.8

## NCC1CCC(O)CC1

bond,radicals formed,enthalpy of homolysis (kcal/mol)
O-H,NCC1CCC([O])CC1 + [H],105.5
C-H,NCC1C[CH]C(O)CC1 + [H],99.8
C-H,NCC1[CH]CC(O)CC1 + [H],99.2
N-H,[NH]CC1CCC(O)CC1 + [H],99.1
C-H,NC[C]1CCC(O)CC1 + [H],97.7
C-O,NCC1CC[CH]CC1 + [OH],96.1
C-H,NCC1CC[C](O)CC1 + [H],94.1
C-H,N[CH]C1CCC(O)CC1 + [H],92.2
C-N,[NH2] + [CH2]C1CCC(O)CC1,85.6
C-C,[CH2]N + OC1CC[CH]CC1,81.7

## COC(=O)CC(=O)NCC(C)=O

bond,radicals formed,enthalpy of homolysis (kcal/mol)
N-H,COC(=O)CC(=O)[N]CC(C)=O + [H],111.1
C-O,C[O] + CC(=O)CNC(=O)C[C]=O,101.2
C-H,[CH2]OC(=O)CC(=O)NCC(C)=O + [H],100.4
C-N,COC(=O)C[C]=O + CC(=O)C[NH],99.9
C-H,[CH2]C(=O)CNC(=O)CC(=O)OC + [H],96.3
C-H,COC(=O)[CH]C(=O)NCC(C)=O + [H],93.6
C-N,COC(=O)CC([NH])=O + [CH2]C(C)=O,93.1
C-C,CO[C]=O + [CH2]C(=O)NCC(C)=O,89.5
C-O,[CH3] + CC(=O)CNC(=O)CC([O])=O,89.5
C-C,COC(=O)CC(=O)NC[C]=O + [CH3],85.7
C-C,[CH2]C(=O)OC + CC(=O)CN[C]=O,84.2
C-H,COC(=O)CC(=O)N[CH]C(C)=O + [H],81.8
C-C,[CH2]NC(=O)CC(=O)OC + C[C]=O,76.9

## CC(C)(C)C1CC1=O

bond,radicals formed,enthalpy of homolysis (kcal/mol)
C-H,[CH2]C(C)(C)C1CC1=O + [H],102.1
C-H,CC(C)(C)[C]1CC1=O + [H],96.3
C-C,[CH3] + C[C](C)C1CC1=O,85.2

## N=CC=Cc1ccccc1

bond,radicals formed,enthalpy of homolysis (kcal/mol)
C-C,[CH]=CC=N + [c]1ccccc1,117.1
C-H,N=CC=Cc1cc[c]cc1 + [H],112.1
C-H,N=CC=Cc1c[c]ccc1 + [H],111.8
C-H,N=CC=Cc1[c]cccc1 + [H],111.5
C-H,N=C[C]=Cc1ccccc1 + [H],105.9
C-H,N=CC=[C]c1ccccc1 + [H],104.4
C-C,[CH]=N + [CH]=Cc1ccccc1,103.5
N-H,[N]=CC=Cc1ccccc1 + [H],90.5
C-H,N=[C]C=Cc1ccccc1 + [H],90.2

## CC(C)(C)c1ccc(-c2ccccc2)cn1

bond,radicals formed,enthalpy of homolysis (kcal/mol)
C-C,CC(C)(C)c1cc[c]cn1 + [c]1ccccc1,118.8
C-H,CC(C)(C)c1ccc(-c2cc[c]cc2)cn1 + [H],113.0
C-H,CC(C)(C)c1ccc(-c2c[c]ccc2)cn1 + [H],112.6
C-H,CC(C)(C)c1ccc(-c2[c]cccc2)cn1 + [H],112.6
C-H,CC(C)(C)c1c[c]c(-c2ccccc2)cn1 + [H],111.7
C-H,CC(C)(C)c1[c]cc(-c2ccccc2)cn1 + [H],111.6
C-H,CC(C)(C)c1ccc(-c2ccccc2)[c]n1 + [H],105.8
C-H,[CH2]C(C)(C)c1ccc(-c2ccccc2)cn1 + [H],102.4
C-C,C[C](C)C + [c]1ccc(-c2ccccc2)cn1,96.4
C-C,[CH3] + C[C](C)c1ccc(-c2ccccc2)cn1,75.5

## C=Cc1ccc(Cc2ccccc2)cc1

bond,radicals formed,enthalpy of homolysis (kcal/mol)
C-C,[CH]=C + [c]1ccc(Cc2ccccc2)cc1,116.2
C-H,C=Cc1ccc(Cc2cc[c]cc2)cc1 + [H],112.9
C-H,C=Cc1c[c]c(Cc2ccccc2)cc1 + [H],112.7
C-H,C=Cc1ccc(Cc2[c]cccc2)cc1 + [H],112.6
C-H,C=Cc1ccc(Cc2c[c]ccc2)cc1 + [H],112.5
C-H,C=Cc1[c]cc(Cc2ccccc2)cc1 + [H],112.0
C-H,[CH]=Cc1ccc(Cc2ccccc2)cc1 + [H],111.0
C-H,C=[C]c1ccc(Cc2ccccc2)cc1 + [H],103.2
C-C,C=Cc1cc[c]cc1 + [CH2]c1ccccc1,91.0
C-C,[CH2]c1ccc(C=C)cc1 + [c]1ccccc1,89.0
C-H,C=Cc1ccc([CH]c2ccccc2)cc1 + [H],82.0

## NC(=O)C=C=CCF

bond,radicals formed,enthalpy of homolysis (kcal/mol)
N-H,[NH]C(=O)C=C=CCF + [H],113.1
C-N,[NH2] + O=[C]C=C=CCF,99.8
C-F,[CH2]C=C=CC(N)=O + [F],98.8
C-H,NC(=O)[C]=C=CCF + [H],93.3
C-H,NC(=O)C=C=[C]CF + [H],88.8
C-H,NC(=O)C=C=C[CH]F + [H],87.5
C-C,[CH]=C=CC(N)=O + [CH2]F,79.0
C-C,N[C]=O + [CH]=C=CCF,78.7